Calculated positions (bohr) and forces (hartree/bohr, ±0.00018), one bond to hydrogen stretched or pressed. Atoms in the order of the SMILES, hydrogens last

molecule                            bond     relaxed length (bohr)  length (bohr)  force on H, away from its neighbour (hartree/bohr)  energy above the relaxed shape (hartree)
C#C/C=C/O[C@H](C)C=C                C6–H13   2.067                  2.479          -0.0729                                             0.0185
O=C1N[C@H](Cc2ccccc2)[C@@H]1C1CCC1  C14–H29  2.057                  2.676          -0.0859                                             0.0362

C#C/C=C/O[C@H](C)C=C:

C1: at (7.054, -0.480, 4.294); force (0.0004, -0.0001, 0.0002)
C2: at (5.055, -0.432, 3.191); force (0.0001, -0.0002, 0.0001)
C3: at (2.693, -0.301, 1.915); force (-0.0001, 0.0006, -0.0001)
C4: at (1.690, -2.374, 0.849); force (0.0021, -0.0005, 0.0003)
O5: at (-0.531, -2.597, -0.369); force (-0.0047, 0.0060, 0.0021)
C6: at (-2.111, -0.403, -0.561); force (-0.0003, 0.0239, 0.0551)
C7: at (-4.712, -1.393, -1.234); force (0.0003, 0.0023, 0.0037)
C8: at (-1.126, 1.371, -2.535); force (0.0001, 0.0029, 0.0051)
C9: at (-0.858, 3.846, -2.186); force (0.0001, 0.0006, -0.0006)
H10: at (8.810, -0.536, 5.262); force (-0.0002, 0.0000, -0.0002)
H11: at (1.775, 1.515, 1.816); force (0.0002, -0.0002, -0.0002)
H12: at (2.666, -4.167, 0.913); force (-0.0001, 0.0000, 0.0000)
H13: at (-2.174, 0.729, 1.643); force (0.0013, -0.0330, -0.0650)
H14: at (-4.646, -2.365, -3.046); force (0.0007, -0.0001, -0.0006)
H15: at (-6.040, 0.171, -1.371); force (0.0003, -0.0003, 0.0000)
H16: at (-5.361, -2.713, 0.201); force (-0.0002, -0.0002, 0.0000)
H17: at (-0.702, 0.519, -4.349); force (0.0000, -0.0008, 0.0002)
H18: at (-1.268, 4.713, -0.377); force (0.0001, -0.0006, -0.0002)
H19: at (-0.230, 5.077, -3.689); force (-0.0001, -0.0003, -0.0001)

O=C1N[C@H](Cc2ccccc2)[C@@H]1C1CCC1:

O1: at (4.207, 5.349, -1.295); force (0.0002, 0.0005, 0.0002)
C2: at (3.309, 3.312, -0.835); force (-0.0003, -0.0004, -0.0008)
N3: at (2.544, 1.350, -2.337); force (0.0001, 0.0004, 0.0000)
C4: at (1.761, -0.305, -0.259); force (0.0000, -0.0003, -0.0003)
C5: at (-0.994, -1.118, -0.352); force (-0.0002, -0.0004, 0.0008)
C6: at (-1.479, -2.788, -2.598); force (0.0000, 0.0003, -0.0010)
C7: at (-2.339, -1.767, -4.873); force (0.0003, -0.0014, 0.0002)
C8: at (-2.681, -3.294, -6.987); force (0.0001, 0.0007, 0.0010)
C9: at (-2.165, -5.864, -6.852); force (-0.0001, -0.0008, -0.0003)
C10: at (-1.312, -6.903, -4.593); force (-0.0001, -0.0001, -0.0001)
C11: at (-0.971, -5.373, -2.486); force (0.0000, 0.0000, 0.0002)
C12: at (2.540, 1.872, 1.572); force (0.0001, -0.0015, 0.0008)
C13: at (0.558, 3.121, 3.191); force (-0.0042, -0.0020, -0.0026)
C14: at (-0.440, 1.717, 5.554); force (-0.0615, -0.0311, -0.0073)
C15: at (-0.476, 4.281, 6.949); force (-0.0044, -0.0010, 0.0003)
C16: at (1.410, 5.286, 4.958); force (-0.0005, -0.0032, 0.0012)
H17: at (2.686, 1.060, -4.213); force (0.0001, 0.0001, 0.0005)
H18: at (2.970, -1.969, -0.087); force (-0.0001, 0.0003, 0.0002)
H19: at (-1.441, -2.124, 1.394); force (0.0001, 0.0004, -0.0004)
H20: at (-2.198, 0.551, -0.444); force (-0.0001, 0.0000, 0.0001)
H21: at (-2.756, 0.231, -4.980); force (-0.0001, 0.0007, 0.0000)
H22: at (-3.360, -2.475, -8.729); force (-0.0001, 0.0002, -0.0006)
H23: at (-2.439, -7.054, -8.490); force (0.0001, 0.0001, 0.0002)
H24: at (-0.924, -8.906, -4.470); force (0.0001, 0.0001, 0.0000)
H25: at (-0.318, -6.194, -0.728); force (0.0000, 0.0001, -0.0002)
H26: at (4.184, 1.378, 2.715); force (0.0000, 0.0001, -0.0002)
H27: at (-1.025, 3.766, 2.035); force (0.0006, 0.0003, 0.0004)
H28: at (1.014, 0.473, 6.321); force (-0.0048, -0.0038, -0.0001)
H29: at (-2.735, 0.358, 5.336); force (0.0745, 0.0422, 0.0077)
H30: at (-2.310, 5.198, 6.772); force (0.0007, 0.0002, 0.0000)
H31: at (0.101, 4.307, 8.920); force (-0.0002, -0.0006, 0.0002)
H32: at (1.198, 7.212, 4.280); force (-0.0005, -0.0004, -0.0001)
H33: at (3.357, 4.997, 5.564); force (0.0003, 0.0002, 0.0000)